# Computed isomers (gas phase, 298.15 K)

## C17H20N2S (±1.3 kJ/mol)

isomer: enthalpy above the lowest of these (kJ/mol)
- c1cc(C[C@]23CCCS[C@H]2CNC3)c2cccnc2c1: 0.0
- c1cc(C[C@]23CCCS[C@@H]2CNC3)c2cccnc2c1: 5.9

## C4H6BrFO (±0.7 kJ/mol)

- F[C@H](Br)C[C@H]1CO1: 0.1
- F[C@H](Br)C[C@@H]1CO1: 0.0

## C12H11F3OS (±1.1 kJ/mol)

- CS/C=C\C(=O)Cc1ccc(C(F)(F)F)cc1: 11.3
- CS/C=C/C(=O)Cc1ccc(C(F)(F)F)cc1: 0.0

## C17H36N2O3SSi (±1.4 kJ/mol)

- CC(=O)C(C)(C)[C@H]1CC[C@H](N(C)CS(N)(=O)=O)C[C@@H]([Si](C)(C)C)C1: 4.7
- CC(=O)C(C)(C)[C@H]1CC[C@@H](N(C)CS(N)(=O)=O)C[C@@H]([Si](C)(C)C)C1: 0.0
- CC(=O)C(C)(C)[C@H]1CC[C@@H](N(C)CS(N)(=O)=O)C[C@H]([Si](C)(C)C)C1: 11.2
- CC(=O)C(C)(C)[C@H]1CC[C@H](N(C)CS(N)(=O)=O)C[C@H]([Si](C)(C)C)C1: 8.4

## C12H15Cl (±1 kJ/mol)

- Cl[C@H]1CCC[C@@H]1Cc1ccccc1: 2.6
- Cl[C@H]1CCC[C@H]1Cc1ccccc1: 0.0

## C9H15ClO (±2 kJ/mol)

- C=C[C@H](COC)C[C@H](Cl)C=C: 136.4
- C=CO[C@H](Cl)/C=C/C(C)(C)C: 94.7
- CC(C)(C)CC(=O)/C=C/CCl: 10.4
- CC(C)(C)/C=C/C(=O)CCCl: 0.0
- CC(C)(C)/C=C/[C@H](C=O)CCl: 33.5
- C=C[C@H](Cl)O/C=C/C(C)(C)C: 103.7

## C5H9N3 (±0.8 kJ/mol)

- N#C[C@H]1NCC[C@H]1N: 2.1
- N#C[C@H]1NCC[C@@H]1N: 0.0

## C6H12N2O (±0.8 kJ/mol)

- C/N=C(/CCN)[C@H]1CO1: 4.2
- C/N=C(\CCN)[C@H]1CO1: 0.0